# Reaction enthalpies from bond strengths (computed, gas phase, 298.15 K, bond dissociation enthalpies in kcal/mol, ±0.6 kcal/mol)

CC(=O)c1ccc2c(F)c[nH]c2c1 + hydrogen ([H][H]) -> CC(=O)c1ccc2cc[nH]c2c1 + hydrogen fluoride (F)
Broken: C-F in CC(=O)c1ccc2c(F)c[nH]c2c1 127.3, H-H in hydrogen ([H][H]) 104.1
Formed: C-H in CC(=O)c1ccc2cc[nH]c2c1 120.1, F-H in hydrogen fluoride (F) 136.3
ΔH = 231.4 - 256.4 = -25.0 kcal/mol